Computed isomers of C14H19ClFN3O2S (gas phase, 298.15 K, from a machine-learned potential, ±1.3 kJ/mol)

isomer: ΔH relative to the lowest isomer listed (kJ/mol)
C[C@@H](CO)[C@@H]1[C@@H](Cl)[C@@H](F)SC[C@@]1(N)NC(=O)c1ccccn1: 1.9
C[C@@H](CO)[C@@H]1[C@H](Cl)[C@@H](F)SC[C@]1(N)NC(=O)c1ccccn1: 11.8
C[C@@H](CO)[C@@H]1[C@H](Cl)[C@H](F)SC[C@]1(N)NC(=O)c1ccccn1: 7.4
C[C@@H](CO)[C@@H]1[C@@H](Cl)[C@@H](F)SC[C@]1(N)NC(=O)c1ccccn1: 0.0